# Bond strengths of C=Cc1ccc(CO)nn1 (computed, isolated molecules, 298.15 K, ±0.5 kcal/mol)

bond: radicals formed | bond dissociation enthalpy (kcal/mol)
- C-H: C=Cc1ccc([CH]O)nn1 + [H] (hydrogen atom) | 78.8
- C-O: [CH2]c1ccc(C=C)nn1 + [OH] (hydroxyl radical) | 83.8
- C-C: C=Cc1cc[c]nn1 + [CH2]O | 99.3
- O-H: C=Cc1ccc(C[O])nn1 + [H] (hydrogen atom) | 106.4
- C-H: C=[C]c1ccc(CO)nn1 + [H] (hydrogen atom) | 106.7
- C-H: [CH]=Cc1ccc(CO)nn1 + [H] (hydrogen atom) | 110.7
- C-H: C=Cc1[c]cc(CO)nn1 + [H] (hydrogen atom) | 110.9
- C-H: C=Cc1c[c]c(CO)nn1 + [H] (hydrogen atom) | 111.5
- C-C: [CH]=C (vinyl radical) + OCc1cc[c]nn1 | 114.2